# Calculated bond dissociation enthalpies (isolated molecules, 298.15 K, from a machine-learned potential, ±3 kJ/mol)

## CCc1c(CCO)ncc(C#CO)c1C(=O)OC

bond: radicals formed | bond dissociation enthalpy (kJ/mol)
C-C: [CH3] + [CH2]c1c(CCO)ncc(C#CO)c1C(=O)OC | 327.7
C-C: [CH2]C + COC(=O)c1[c]c(CCO)ncc1C#CO | 424.6
C-C: CCc1[c]ncc(C#CO)c1C(=O)OC + [CH2]CO | 425.9
C-C: [CH2]c1ncc(C#CO)c(C(=O)OC)c1CC + [CH2]O | 323.2
C-O: [CH2]Cc1ncc(C#CO)c(C(=O)OC)c1CC + [OH] | 405.8
C-C: CCc1c(C(=O)OC)[c]cnc1CCO + [C]#CO | 555.9
C-O: [C]#Cc1cnc(CCO)c(CC)c1C(=O)OC + [OH] | 501.6
C-C: CCc1[c]c(C#CO)cnc1CCO + CO[C]=O | 429.6
C-O: CCc1c(CCO)ncc(C#CO)c1[C]=O + C[O] | 409.9
C-O: CCc1c(CCO)ncc(C#CO)c1C([O])=O + [CH3] | 362.3
C-H: [CH2]Cc1c(CCO)ncc(C#CO)c1C(=O)OC + [H] | 426.6
C-H: C[CH]c1c(CCO)ncc(C#CO)c1C(=O)OC + [H] | 375.4
C-H: CCc1c([CH]CO)ncc(C#CO)c1C(=O)OC + [H] | 372.2
C-H: CCc1c(C[CH]O)ncc(C#CO)c1C(=O)OC + [H] | 393.1
O-H: CCc1c(CC[O])ncc(C#CO)c1C(=O)OC + [H] | 447.9
C-H: CCc1c(CCO)n[c]c(C#CO)c1C(=O)OC + [H] | 454.9
O-H: CCc1c(CCO)ncc(C#C[O])c1C(=O)OC + [H] | 273.1
C-H: [CH2]OC(=O)c1c(C#CO)cnc(CCO)c1CC + [H] | 417.1

## CCc1c(F)c(C)cc(F)c1NC(=O)c1ccccc1

C-C: [CH3] + [CH2]c1c(F)c(C)cc(F)c1NC(=O)c1ccccc1 | 326.7
C-C: [CH2]C + Cc1cc(F)c(NC(=O)c2ccccc2)[c]c1F | 431.7
C-F: CCc1[c]c(C)cc(F)c1NC(=O)c1ccccc1 + [F] | 526.6
C-C: CCc1c(F)[c]cc(F)c1NC(=O)c1ccccc1 + [CH3] | 446.8
C-F: CCc1c(NC(=O)c2ccccc2)[c]cc(C)c1F + [F] | 521.4
C-N: CCc1[c]c(F)cc(C)c1F + [NH]C(=O)c1ccccc1 | 454.1
C-N: CCc1c([NH])c(F)cc(C)c1F + O=[C]c1ccccc1 | 329.8
C-C: CCc1c(F)c(C)cc(F)c1N[C]=O + [c]1ccccc1 | 425.5
C-H: [CH2]Cc1c(F)c(C)cc(F)c1NC(=O)c1ccccc1 + [H] | 424.5
C-H: C[CH]c1c(F)c(C)cc(F)c1NC(=O)c1ccccc1 + [H] | 380.3
C-H: [CH2]c1cc(F)c(NC(=O)c2ccccc2)c(CC)c1F + [H] | 375.7
C-H: CCc1c(F)c(C)[c]c(F)c1NC(=O)c1ccccc1 + [H] | 483.9
N-H: CCc1c(F)c(C)cc(F)c1[N]C(=O)c1ccccc1 + [H] | 390.9
C-H: CCc1c(F)c(C)cc(F)c1NC(=O)c1[c]cccc1 + [H] | 467.4
C-H: CCc1c(F)c(C)cc(F)c1NC(=O)c1c[c]ccc1 + [H] | 472.1
C-H: CCc1c(F)c(C)cc(F)c1NC(=O)c1cc[c]cc1 + [H] | 472.2